# Heats of reaction, calculated (gas phase, 298.15 K, machine-learned potential, ±0.04 eV)

| reaction | type | heat of reaction (eV) |
| --- | --- | --- |
| O=C(O)N(c1cccs1)C1CO1 + chlorine, ClCl -> O=C(O)N(c1cccs1)C1(Cl)CO1 + hydrogen chloride, Cl | chlorination of a saturated carbon | -1.207 |
| CCc1cc(C(C)C)nc(S(C)(=O)=O)n1 + chlorine, ClCl -> CCc1cc(C(C)C)nc(S(=O)(=O)CCl)n1 + hydrogen chloride, Cl | chlorination of a saturated carbon | -0.995 |
| COC(CNC(C)=O)(OC)c1ccncc1 + water, O -> acetic acid, CC(=O)O + COC(CN)(OC)c1ccncc1 | hydrolysis of the C(=O)-N bond | 0.229 |